Bonds broken and formed (calculated, gas phase, 298.15 K, bond dissociation enthalpies in kJ/mol, from a machine-learned potential, ±1.9 kJ/mol):

Nc1ccoc1S + N (ammonia) -> NS + Nc1ccoc1: ΔH 78 kJ/mol
  broken: S-C in Nc1ccoc1S 404, N-H in N (ammonia) 449
  formed: S-N in NS 279, C-H in Nc1ccoc1 496

Nc1cn[nH]c1 + CCl (chloromethane) -> C (methane) + Nc1cn[nH]c1Cl: ΔH -13 kJ/mol
  broken: H-C in Nc1cn[nH]c1 502, C-Cl in CCl (chloromethane) 350
  formed: H-C in C (methane) 438, C-Cl in Nc1cn[nH]c1Cl 427